Tautomeric equilibria (calculated, gas phase, 298.15 K, ±2 kJ/mol)

{"tautomer_a": "CC(C)(C)c1cccc(S(=O)(=O)NC=[N+]([O-])O)c1", "tautomer_b": "CC(C)(C)c1cccc(S(=O)(=O)NC[N+](=O)[O-])c1", "delta_h_a_to_b_kj_per_mol": -53, "delta_g_a_to_b_kj_per_mol": -51, "b_at_equilibrium": ">99"}
{"tautomer_a": "C=C(O)C1CC=C(O)C(C)C1", "tautomer_b": "CC(=O)C1CCC(=O)C(C)C1", "delta_h_a_to_b_kj_per_mol": -89, "delta_g_a_to_b_kj_per_mol": -92, "b_at_equilibrium": ">99"}
{"tautomer_a": "CC(O)=C1CCC(O)=C(C)C1", "tautomer_b": "CC(=O)C1CCC(=O)C(C)C1", "delta_h_a_to_b_kj_per_mol": -85, "delta_g_a_to_b_kj_per_mol": -83, "b_at_equilibrium": ">99"}
{"tautomer_a": "CC(=O)C1CCC(O)=C(C)C1", "tautomer_b": "CC(=O)C1CCC(=O)C(C)C1", "delta_h_a_to_b_kj_per_mol": -37, "delta_g_a_to_b_kj_per_mol": -35, "b_at_equilibrium": ">99"}
{"tautomer_a": "C=C(O)C1CCC(=O)C(C)C1", "tautomer_b": "CC(=O)C1CCC(=O)C(C)C1", "delta_h_a_to_b_kj_per_mol": -46, "delta_g_a_to_b_kj_per_mol": -48, "b_at_equilibrium": ">99"}